## Bond dissociation enthalpy by substituent (computed, gas phase, 298.15 K, ±2 kJ/mol)

| substituent | molecule | product | bond dissociation enthalpy (kJ/mol) |
| --- | --- | --- | --- |
| isopropyl | CC(C)c1ccc(C(=O)O)[nH]1 | CC(C)c1c[c]c(C(=O)O)[nH]1 + [H] | 502 |
| methylsulfonyl | CS(=O)(=O)c1ccc(C(=O)O)[nH]1 | CS(=O)(=O)c1c[c]c(C(=O)O)[nH]1 + [H] | 505 |
| benzyl | O=C(O)c1ccc(Cc2ccccc2)[nH]1 | O=C(O)c1[c]cc(Cc2ccccc2)[nH]1 + [H] | 502 |
| ethyl | CCc1ccc(C(=O)O)[nH]1 | CCc1c[c]c(C(=O)O)[nH]1 + [H] | 502 |
| fluoro | O=C(O)c1ccc(F)[nH]1 | O=C(O)c1[c]cc(F)[nH]1 + [H] | 504 |
| H | O=C(O)c1ccc[nH]1 | O=C(O)c1[c]cc[nH]1 + [H] | 498 |
| methoxycarbonyl | COC(=O)c1ccc(C(=O)O)[nH]1 | COC(=O)c1c[c]c(C(=O)O)[nH]1 + [H] | 504 |
| cyclopropyl | O=C(O)c1ccc(C2CC2)[nH]1 | O=C(O)c1[c]cc(C2CC2)[nH]1 + [H] | 502 |